Computed vibrations of C#CC/C=C/C=N/Cl, C6H6ClN (gas phase, harmonic):

Vibrational wavenumbers, cm⁻¹: 79, 85, 106, 162, 244, 295, 316, 339, 406, 472, 653, 662, 676, 735, 785, 893, 965, 974, 1012, 1054, 1182, 1240, 1256, 1328, 1347, 1379, 1468, 1617, 1701, 2183, 3034, 3065, 3108, 3155, 3196, 3462
Zero-point energy: 63.8 kcal/mol
Entropy at 298.15 K (vibrations below 60 cm^-1 counted as 60): 390.8 J/(mol K)
Rotational constants (GHz): 5.896, 0.548, 0.503